Geometry (calculated, gas phase, Å, at the energy minimum)

FC(F)(F)Oc1cc2ccncc2s1, C8H4F3NOS

18
C8H4F3NOS
C 0.4637 0.2875 0.6229
H 1.1716 -0.3043 -1.4059
C 1.5904 0.7120 1.3337
C -0.7704 0.3252 1.2907
H 2.2632 1.4727 3.2167
F -1.4959 -1.6769 -4.1838
C 1.4142 1.1371 2.6371
C 0.3468 -0.1962 -0.7223
S -2.0693 -0.2277 0.2827
N 0.2283 1.1716 3.2750
C -0.7215 -1.2297 -3.2200
F 0.2022 -2.1459 -2.9500
H -1.7919 0.8048 3.1347
H 2.5722 0.7106 0.8824
C -0.9431 -0.4954 -1.0064
F -0.0940 -0.1377 -3.6442
O -1.5201 -0.9785 -2.1518
C -0.8463 0.7707 2.6084

Rotational constants (GHz): 1.714, 0.335, 0.294

FC(F)(F)Oc1cc[nH]c1CNc1nnns1, C7H6F3N5OS

23
C7H6F3N5OS
C -0.0735 -3.1013 0.0073
N -1.3160 1.0002 0.4236
C -1.1496 -1.1680 0.6828
H -3.2828 -1.5967 0.1842
C -2.4830 -0.8899 0.3105
H -3.3667 1.1043 -0.1390
N 1.8555 0.4984 -0.0612
N 1.9014 3.6160 -2.1381
F -0.9068 -3.3119 -1.0053
F 1.0003 -2.4684 -0.5024
C 1.7599 1.6633 -0.7314
C -2.5453 0.4745 0.1491
N 1.0119 2.6726 -0.3155
H 1.3840 -0.6252 1.6032
O -0.6332 -2.4169 1.0184
H 2.1593 -0.3084 -0.5775
H 1.0838 1.1049 1.7587
F 0.3306 -4.2653 0.4767
C 0.9893 0.2493 1.0927
S 2.6078 2.0636 -2.1641
N 1.1362 3.7411 -1.1352
H -1.0266 1.9590 0.3116
C -0.4366 0.0048 0.7510

Rotational constants (GHz): 0.795, 0.252, 0.214